# Geometry and vibrations (calculated, isolated molecules, Å, at the energy minimum)

## Nc1cccc(S(=O)(=O)Nc2[nH]cc3ncncc23)n1, C11H10N6O2S

30
Nc1cccc(S(=O)(=O)Nc2[nH]cc3ncncc23)n1 C11H10N6O2S
N 2.487 -1.691 0.092
H 1.487 0.791 3.217
C -0.953 2.215 -0.443
S -2.646 0.391 0.701
C 0.477 -2.040 -1.729
H 2.135 3.189 0.559
N -2.076 -1.168 0.740
C -1.214 -1.549 -0.300
H -0.925 -2.334 -3.460
H -2.684 -1.724 -1.755
O -3.319 0.544 -0.547
H 2.692 1.705 2.454
H -1.750 -1.403 1.668
C 2.664 -2.055 -1.226
C -1.162 1.366 0.619
H 3.696 -2.201 -1.515
H 0.507 3.571 -1.269
C 0.272 2.893 -0.462
N -1.706 -1.821 -1.535
C 1.257 -1.514 0.503
C 0.853 1.784 1.585
N 1.759 -2.242 -2.148
C -0.714 -2.110 -2.432
C 1.181 2.682 0.549
N 1.713 1.577 2.633
C 0.168 -1.674 -0.379
N -0.304 1.129 1.615
O -3.306 0.595 1.943
H -1.697 2.326 -1.215
H 1.110 -1.231 1.539

Vibrational wavenumbers, cm⁻¹: 21, 23, 51, 86, 93, 151, 176, 204, 212, 217, 271, 300, 313, 362, 368, 380, 440, 443, 461, 492, 508, 517, 542, 567, 570, 591, 613, 637, 647, 656, 680, 710, 717, 742, 768, 799, 811, 818, 870, 901, 917, 926, 931, 991, 1002, 1006, 1066, 1073, 1086, 1110, 1134, 1166, 1193, 1221, 1252, 1274, 1331, 1333, 1340, 1369, 1388, 1407, 1425, 1440, 1459, 1469, 1506, 1522, 1570, 1576, 1609, 1640, 1657, 1664, 3155, 3190, 3194, 3209, 3240, 3290, 3570, 3590, 3635, 3709
Zero-point energy: 577.6 kJ/mol
Entropy at 298.15 K (vibrations below 60 cm^-1 counted as 60): 533.5 J/(mol K)
Rotational constants (GHz): 0.433, 0.336, 0.238

## CC(=O)O[C@H](F)CCC(=O)O, C6H9FO4

20
CC(=O)O[C@H](F)CCC(=O)O C6H9FO4
H -3.068 1.025 -2.303
C 2.747 0.140 0.738
H -3.950 0.032 -1.152
O -1.384 -1.536 -1.958
H 4.524 -0.429 0.719
H -0.430 1.080 1.678
C -0.278 -0.351 0.137
O 2.749 0.389 -0.440
H -3.623 -0.597 -2.789
H 1.888 1.088 2.403
C -1.947 -0.587 -1.494
H 0.527 1.597 0.286
C 0.320 0.763 0.954
H 1.436 -0.588 2.232
C -3.237 0.002 -1.972
F -0.594 -1.403 0.971
O -1.469 0.125 -0.429
O 3.826 -0.345 1.381
C 1.587 0.335 1.674
H 0.378 -0.740 -0.636

Vibrational wavenumbers, cm⁻¹: 37, 42, 54, 74, 98, 106, 175, 225, 294, 302, 392, 479, 514, 525, 562, 615, 633, 653, 679, 808, 868, 912, 961, 1014, 1039, 1073, 1095, 1115, 1141, 1186, 1222, 1258, 1282, 1324, 1356, 1406, 1414, 1435, 1446, 1470, 1479, 1481, 1487, 1816, 1831, 3068, 3068, 3075, 3113, 3129, 3143, 3145, 3185, 3771
Zero-point energy: 407.2 kJ/mol
Entropy at 298.15 K (vibrations below 60 cm^-1 counted as 60): 458.7 J/(mol K)
Rotational constants (GHz): 2.491, 0.497, 0.478

## CP(C)c1ccc(CN)[nH]1, C7H13N2P

23
CP(C)c1ccc(CN)[nH]1 C7H13N2P
C -1.022 0.005 -1.679
H 0.225 1.686 0.705
H -0.564 -2.863 1.628
C -1.213 2.604 -1.410
H 2.904 -1.672 0.300
N -0.162 3.547 -1.020
C -0.201 -2.162 2.381
H -0.478 4.498 -1.149
H 2.660 -2.770 1.663
H -0.439 -2.061 -1.060
C -0.447 -1.002 -0.863
C 2.153 -2.200 0.884
N -0.118 0.964 0.094
H 1.615 -2.888 0.233
H -1.045 -1.605 2.783
H 0.263 -2.719 3.196
H -1.542 -0.134 -2.612
H -2.113 2.880 -0.856
H 0.652 3.421 -1.608
C -0.803 1.215 -1.056
P 1.026 -0.986 1.679
C 0.120 -0.384 0.238
H -1.469 2.627 -2.473

Vibrational wavenumbers, cm⁻¹: 18, 72, 100, 126, 170, 200, 212, 227, 264, 290, 321, 358, 435, 473, 596, 635, 674, 693, 710, 724, 787, 830, 852, 867, 890, 918, 959, 973, 990, 1016, 1054, 1070, 1147, 1185, 1247, 1286, 1303, 1315, 1330, 1405, 1415, 1464, 1466, 1467, 1476, 1479, 1492, 1517, 1610, 1658, 3013, 3028, 3031, 3055, 3116, 3117, 3130, 3133, 3234, 3249, 3502, 3592, 3643
Zero-point energy: 512.0 kJ/mol
Entropy at 298.15 K (vibrations below 60 cm^-1 counted as 60): 443.9 J/(mol K)
Rotational constants (GHz): 2.459, 0.585, 0.547

## NS(=O)(=O)CBr, CH4BrNO2S

10
NS(=O)(=O)CBr CH4BrNO2S
O 0.526 1.318 -1.191
Br -0.988 -1.591 -1.633
S 0.458 0.568 0.017
O 1.450 0.677 1.037
N -0.995 0.806 0.721
H 0.282 -1.729 0.506
C 0.421 -1.158 -0.405
H -1.625 1.350 0.152
H 1.374 -1.381 -0.874
H -0.901 1.138 1.669

Vibrational wavenumbers, cm⁻¹: 93, 136, 224, 300, 316, 415, 488, 514, 577, 685, 773, 845, 926, 1084, 1126, 1187, 1241, 1421, 1436, 1589, 3111, 3195, 3552, 3670
Zero-point energy: 172.9 kJ/mol
Entropy at 298.15 K (vibrations below 60 cm^-1 counted as 60): 355.2 J/(mol K)
Rotational constants (GHz): 4.554, 1.027, 1.015

## C=C(C)/C=C\CBr, C6H9Br

16
C=C(C)/C=C\CBr C6H9Br
C -1.181 0.449 1.898
C 1.724 -0.606 -1.166
C -1.279 -0.989 -0.129
C -0.794 0.094 0.491
C 1.192 0.753 -0.919
H -1.958 -1.658 0.382
H 2.807 -0.634 -1.122
H -1.897 -0.263 2.301
Br 1.306 -1.199 -2.993
H -0.304 0.468 2.548
H 1.291 -1.354 -0.513
H 1.748 1.570 -1.360
H -1.032 -1.211 -1.157
H -1.625 1.445 1.933
C 0.113 1.042 -0.177
H -0.111 2.092 -0.016

Vibrational wavenumbers, cm⁻¹: 57, 70, 156, 182, 232, 326, 375, 399, 507, 614, 636, 733, 800, 848, 915, 940, 978, 998, 1030, 1052, 1075, 1176, 1242, 1270, 1281, 1413, 1440, 1455, 1488, 1491, 1503, 1680, 1689, 3032, 3093, 3110, 3131, 3139, 3144, 3172, 3188, 3237
Zero-point energy: 348.7 kJ/mol
Entropy at 298.15 K (vibrations below 60 cm^-1 counted as 60): 385.8 J/(mol K)
Rotational constants (GHz): 4.558, 0.735, 0.669

## FC(F)[C@H]1O[C@H]1c1ccccc1, C9H8F2O

20
FC(F)[C@H]1O[C@H]1c1ccccc1 C9H8F2O
H 0.884 2.290 0.662
H 1.311 1.224 2.860
H -2.940 0.741 -1.867
C -1.183 0.996 -0.668
O 2.170 0.648 0.999
F -0.536 -0.640 2.987
H -1.996 -1.143 -3.165
C 0.105 0.542 -0.389
F 1.504 -1.403 3.149
H -1.596 1.822 -0.102
C -1.939 0.388 -1.661
H 1.642 -0.849 -0.913
C 0.639 -0.772 2.317
C 0.894 1.206 0.683
C -1.409 -0.672 -2.390
H 0.299 -1.936 -2.691
H 0.479 -1.398 1.443
C 0.637 -0.514 -1.123
C -0.121 -1.119 -2.122
C 1.155 0.592 1.992

Vibrational wavenumbers, cm⁻¹: 33, 54, 74, 152, 208, 244, 357, 401, 409, 428, 502, 543, 596, 626, 643, 712, 761, 800, 865, 902, 932, 942, 995, 1011, 1018, 1048, 1057, 1100, 1106, 1123, 1134, 1174, 1196, 1197, 1224, 1278, 1326, 1340, 1354, 1382, 1422, 1486, 1514, 1539, 1634, 1657, 3132, 3134, 3153, 3176, 3188, 3197, 3205, 3213
Zero-point energy: 400.1 kJ/mol
Entropy at 298.15 K (vibrations below 60 cm^-1 counted as 60): 419.2 J/(mol K)
Rotational constants (GHz): 1.739, 0.569, 0.547